**Dissociation curves (computed, isolated molecules, molecules kept rigid in the shapes that they have in contact, zero with the same shapes far apart, ±0.1 kcal/mol)**

S and OCCO, S···H

distance (Å): interaction energy (kcal/mol)
- 2.12: -2.5
- 2.32: -4.5
- 2.52: -4.9
- 2.72: -4.6
- 2.92: -4.1
- 3.22: -3.1
- 3.52: -2.2
- 4.02: -1.3
- 4.52: -0.7
- 5.52: -0.2
- 6.52: -0.1
- 8.52: 0.0

CC#C[SiH2]CCl and C1CO1, Cl···C

- 3.30: -2.7
- 3.50: -4.6
- 3.70: -5.0
- 3.90: -4.8
- 4.10: -4.3
- 4.40: -3.4
- 4.70: -2.6
- 5.20: -1.6
- 5.70: -1.0
- 6.70: -0.4
- 7.70: -0.1
- 9.70: 0.0

SN1C=CCC1 and c1ccncc1, S···N

- 3.25: -2.7
- 3.45: -4.5
- 3.65: -5.0
- 3.85: -4.7
- 4.05: -4.1
- 4.35: -3.2
- 4.65: -2.4
- 5.15: -1.5
- 5.65: -0.9
- 6.65: -0.3
- 7.65: -0.2
- 9.65: 0.0